# Vibrations of F/C=C/CCc1ccccc1, C10H11F (calculated, gas phase, harmonic)

Frequencies (harmonic, cm-1): 32, 43, 98, 132, 183, 259, 309, 363, 411, 435, 499, 530, 581, 629, 711, 760, 778, 832, 855, 861, 930, 945, 960, 987, 1005, 1018, 1019, 1050, 1099, 1121, 1137, 1172, 1187, 1199, 1228, 1242, 1292, 1330, 1346, 1352, 1370, 1384, 1487, 1488, 1496, 1534, 1633, 1655, 1729, 3030, 3042, 3078, 3094, 3166, 3172, 3182, 3186, 3195, 3207, 3208
Zero-point energy: 480 kJ/mol
Entropy at 298.15 K (vibrations below 60 cm^-1 counted as 60): 418.3 J/(mol K)
Rotational constants (GHz): 2.096, 0.551, 0.487